Computed bonds broken and formed (isolated molecules, 298.15 K, bond dissociation enthalpies in kJ/mol, from a machine-learned potential, ±1.9 kJ/mol)

C=CCNCBr + water (O) → OCNCBr + ethylene (C=C)
Broken: C-C in C=CCNCBr 397.2, O-H in water (O) 496.4
Formed: C-O in OCNCBr 391.0, C-H in ethylene (C=C) 462.1
ΔH = 893.6 - 853.1 = 40.5 kJ/mol

NC1C=CC=C1 + water (O) → OC1C=CC=C1 + ammonia (N)
Broken: C-N in NC1C=CC=C1 275.0, O-H in water (O) 496.4
Formed: C-O in OC1C=CC=C1 307.0, N-H in ammonia (N) 448.6
ΔH = 771.4 - 755.6 = 15.8 kJ/mol

C#CCC(C#C)N=O + hydrogen ([H][H]) → C#CCCN=O + acetylene (C#C)
Broken: C-C in C#CCC(C#C)N=O 384.5, H-H in hydrogen ([H][H]) 435.4
Formed: C-H in C#CCCN=O 294.0, C-H in acetylene (C#C) 557.2
ΔH = 819.9 - 851.2 = -31.3 kJ/mol

c1ncc2conc2n1 + hydrogen peroxide (OO) → Oc1onc2ncncc12 + water (O)
Broken: C-H in c1ncc2conc2n1 493.7, O-O in hydrogen peroxide (OO) 209.5
Formed: C-O in Oc1onc2ncncc12 500.2, H-O in water (O) 496.4
ΔH = 703.2 - 996.6 = -293.4 kJ/mol

CC(O)(O)C1CCC1 + methane (C) → CC(C)(O)O + cyclobutane (C1CCC1)
Broken: C-C in CC(O)(O)C1CCC1 375.9, C-H in methane (C) 438.0
Formed: C-C in CC(C)(O)O 373.7, C-H in cyclobutane (C1CCC1) 417.6
ΔH = 813.9 - 791.3 = 22.6 kJ/mol